Distorted molecules: calculated positions (pm), relaxed positions (pm), forces (nN, ±0.014) and work on the way back, half of force times distance (zJ); atoms in the order of the SMILES, hydrogens last

O=C(Cc1ccc([N+](=O)[O-])cc1)[C@H](O)CF:

atom  x (pm)  y (pm)  z (pm)  x0 (pm)  y0 (pm)  z0 (pm)  Fx (nN)  Fy (nN)  Fz (nN)  work (zJ)
O1    251.0   193.8   -9.0    250.0    194.0    -10.1    -1.144   -2.377   -0.952   1
C2    191.7   90.2    -43.1   191.7    92.4     -42.0    1.847    2.582    2.325    4
C3    71.9    93.9    -129.7  71.1     94.5     -133.1   -0.199   0.866    -2.353   4
C4    -51.8   57.0    -53.4   -53.3    57.8     -55.8    -1.105   0.158    0.229    1
C5    -114.7  -67.8   -74.2   -116.5   -64.9    -75.5    -1.294   3.555    3.025    4
C6    -230.7  -98.8   1.6     -229.7   -98.6    -2.3     2.542    -0.339   -2.097   5
C7    -275.0  -9.2    93.6    -277.6   -7.9     90.7     -0.133   1.059    -0.023   1
N8    -395.3  -41.5   170.1   -396.8   -43.2    169.1    -1.003   -2.587   0.131    3
O9    -445.2  -154.3  149.9   -448.9   -151.5   147.1    0.856    2.073    0.226    1
O10   -439.2  38.5    250.6   -436.3   37.9     251.4    0.258    0.433    -0.154   0
C11   -212.8  114.6   110.3   -217.0   114.7    112.9    -3.377   1.918    4.252    13
C12   -104.7  153.0   39.6    -104.3   146.9    38.8     1.379    -4.598   -2.949   15
C13   240.2   -41.2   18.0    240.0    -40.5    14.7     -0.807   0.028    -3.354   6
O14   341.8   -19.5   103.5   344.4    -18.5    105.2    2.374    1.611    2.423    6
C15   296.2   -131.7  -92.2   293.2    -133.7   -93.4    -2.539   -0.538   -0.365   5
F16   189.1   -179.9  -170.5  189.3    -181.3   -172.5   0.432    0.421    -0.064   0
H17   66.1    194.9   -176.3  63.1     195.1    -173.5   -0.148   -0.886   0.972    1
H18   86.3    25.2    -213.1  86.1     23.6     -214.4   -0.042   -0.295   0.173    0
H19   -76.5   -133.9  -145.5  -76.5    -134.7   -147.7   0.769    -1.501   -1.384   2
H20   -278.2  -191.9  -16.6   -280.2   -192.9   -16.0    -0.791   -0.825   0.191    1
H21   -255.8  182.6   189.2   -258.0   182.2    186.4    0.711    -1.301   -1.623   2
H22   -54.0   243.3   52.2    -55.3    242.1    54.4     0.777    2.124    0.456    -1
H23   155.8   -91.3   63.0    155.5    -89.6    64.1     -0.562   -0.372   0.447    0
H24   360.3   76.9    102.3   360.3    76.9     104.4    -0.261   -0.897   0.030    0
H25   336.8   -219.3  -47.1   341.1    -218.6   -45.3    1.046    -0.649   0.625    3
H26   366.2   -82.2   -157.3  364.8    -82.7    -157.8   0.417    0.335    -0.192   0

Sum of the work: 77 zJ. Energy above the relaxed shape: 77 zJ

N#CC[C@H]1COC(=O)[C@@H]1F:

atom  x (pm)  y (pm)  z (pm)  x0 (pm)  y0 (pm)  z0 (pm)  Fx (nN)  Fy (nN)  Fz (nN)  work (zJ)
N1    -130.8  -240.7  -140.0  -132.8   -242.4   -139.0   -6.629   -2.737   -3.265   7
C2    -37.2   -203.4  -91.4   -36.2    -201.5   -90.5    7.910    3.485    3.447    9
C3    85.6    -142.8  -31.5   82.9     -143.6   -28.4    -3.198   -1.324   3.372    10
C4    60.4    2.9     11.8    60.6     1.6      12.6     0.011    -2.605   2.392    3
C5    23.1    91.9    -96.7   20.5     96.0     -100.4   -1.495   3.822    -4.117   17
O6    -44.1   211.4   -36.4   -42.1    208.2    -35.7    1.183    -3.814   0.686    8
C7    -81.3   169.4   87.5    -83.9    173.4    88.5     -3.186   7.190    2.642    20
O8    -134.0  250.0   164.1   -134.8   249.1    164.8    1.665    -3.099   -1.838   0
C9    -54.4   27.0    113.6   -53.0    25.5     109.6    -0.662   -3.164   -3.248   8
F10   -21.6   -3.6    239.8   -19.6    -0.9     239.5    0.309    0.181    1.057    0
H11   166.7   -151.8  -97.3   166.0    -151.3   -98.5    1.664    -0.085   -1.603   0
H12   108.9   -204.5  60.2    108.8    -203.0   59.3     -0.193   1.106    -1.492   2
H13   150.7   36.2    60.5    151.9    38.7     59.7     0.552    0.415    0.319    1
H14   -50.2   48.1    -167.2  -51.4    49.5     -168.0   0.529    0.076    0.679    -1
H15   105.0   134.1   -156.9  104.8    133.7    -157.4   -0.287   -0.586   0.554    0
H16   -148.0  -32.6   84.9    -141.6   -33.0    83.6     1.824    1.140    0.416    5

Sum of the work: 90 zJ. Energy above the relaxed shape: 89 zJ

CS(=O)(=O)[C@H](Cl)CO:

atom  x (pm)  y (pm)  z (pm)  x0 (pm)  y0 (pm)  z0 (pm)  Fx (nN)  Fy (nN)  Fz (nN)  work (zJ)
C1    -178.2  -67.3   -111.3  -182.9   -75.4    -105.6   -4.740   -6.157   13.585   75
S2    -30.5   -79.7   -22.9   -23.6    -87.5    -31.9    6.265    -4.046   -13.899  100
O3    -51.5   -137.6  101.6   -37.8    -146.2   98.8     -0.622   -2.055   5.126    -3
O4    62.2    -147.9  -129.8  66.9     -145.5   -126.1   -3.931   3.446    6.629    7
C5    23.7    83.8    -6.3    24.9     83.1     -0.8     3.554    -1.873   3.961    14
Cl6   41.3    159.5   -150.6  44.7     168.7    -154.2   0.591    2.497    -4.736   21
C7    173.0   72.2    90.1    155.0    83.2     80.1     -5.538   7.790    -8.385   135
O8    116.9   52.5    204.5   131.9    51.6     214.8    0.974    -0.052   7.402    45
H9    -243.4  -26.6   -25.8   -250.2   -24.6    -37.0    0.396    0.443    -3.141   17
H10   -221.6  -169.7  -122.6  -215.3   -178.1   -121.3   1.286    0.717    0.367    1
H11   -174.5  -30.6   -198.6  -174.3   -23.0    -200.3   0.644    5.702    -9.658   30
H12   -46.7   133.7   56.2    -54.9    130.2    56.1     -0.462   0.776    1.120    0
H13   201.6   182.8   68.8    195.3    184.2    77.0     0.151    -3.053   1.614    4
H14   234.3   8.0     35.5    226.8    16.0     32.3     1.905    -2.554   -0.250   -17
H15   94.0    -38.1   217.2   93.5     -36.8    218.2    -0.472   -1.581   0.268    -1

Sum of the work: 429 zJ. Energy above the relaxed shape: 458 zJ

O=CN(CCCl)Cc1ccc(C(F)(F)F)cc1:

atom  x (pm)  y (pm)  z (pm)  x0 (pm)  y0 (pm)  z0 (pm)  Fx (nN)  Fy (nN)  Fz (nN)  work (zJ)
O1    -309.5  -142.6  -238.2  -308.0   -144.4   -233.7   1.610    -0.045   -1.644   -2
C2    -191.2  -105.7  -245.5  -192.9   -105.4   -238.0   -7.099   -0.995   2.297    14
N3    -114.8  -116.9  -141.2  -102.8   -122.8   -138.4   8.342    0.751    -0.388   47
C4    -150.9  -183.8  -28.9   -146.2   -190.8   -17.8    -0.709   -3.918   6.678    49
C5    -161.4  -341.4  -35.2   -157.2   -340.7   -35.1    5.142    4.228    -7.681   12
Cl6   12.8    -419.8  -69.6   2.1      -414.2   -70.6    -2.636   1.360    0.589    18
C7    28.0    -74.6   -142.5  33.4     -74.5    -149.1   -2.194   4.969    -7.331   19
C8    63.3    32.3    -51.3   65.6     30.8     -46.0    4.963    -0.156   10.080   33
C9    -8.5    145.6   -21.9   -13.1    145.5    -35.3    -7.252   -3.023   -12.066  98
C10   24.4    247.0   52.7    15.9     242.3    59.7     -0.947   5.567    9.041    23
C11   123.2   207.9   145.1   124.1    224.5    145.4    -2.465   15.043   1.283    124
C12   160.5   337.9   249.9   157.9    330.5    245.9    -6.381   -9.548   -4.078   52
F13   233.9   421.5   192.7   243.8    420.5    195.7    4.729    3.681    -1.305   20
F14   214.1   269.4   347.9   215.2    279.1    355.2    1.682    1.910    3.252    22
F15   49.9    404.6   286.8   49.6     398.2    285.5    0.372    -0.695   1.117    1
C16   213.2   112.7   127.5   203.3    110.7    135.9    -3.621   2.150    0.112    16
C17   175.4   13.1    55.7    173.5    14.3     40.3     -5.656   -5.424   -13.027  102
H18   -151.1  -42.4   -314.9  -151.4   -51.7    -324.6   1.476    2.090    -4.315   11
H19   -250.0  -151.3  1.8     -245.0   -153.3   9.3      -0.362   0.015    0.278    0
H20   -76.5   -152.7  51.2    -76.3    -166.5   62.1     -1.725   -1.018   -1.054   1
H21   -193.3  -388.6  44.9    -193.5   -387.1   56.2     -2.125   -2.860   6.576    35
H22   -219.6  -372.4  -121.1  -223.0   -365.2   -117.8   0.019    0.137    -0.268   0
H23   47.2    -18.6   -248.8  45.1     -33.2    -249.5   -1.254   -2.308   3.030    17
H24   101.2   -147.9  -147.6  103.0    -157.9   -139.6   1.291    -3.118   0.706    20
H25   -96.4   163.7   -96.4   -98.2    158.4    -100.9   1.869    -0.659   2.097    -5
H26   -49.6   344.0   80.4    -45.5    330.8    67.9     3.678    -4.615   -1.874   50
H27   270.7   100.0   202.5   286.4    97.1     203.5    7.887    -1.397   7.423    68
H28   232.9   -72.1   36.2    234.2    -75.1    33.5     1.369    -2.121   0.474    3

Sum of the work: 847 zJ. Energy above the relaxed shape: 889 zJ

CSC(=S)Cc1ccncc1:

atom  x (pm)  y (pm)  z (pm)  x0 (pm)  y0 (pm)  z0 (pm)  Fx (nN)  Fy (nN)  Fz (nN)  work (zJ)
C1    50.5    -89.5   -346.9  48.4     -87.5    -357.0   0.325    2.410    -4.901   27
S2    -68.5   -44.9   -231.6  -75.0    -53.4    -231.9   -0.814   -0.192   1.405    3
C3    -4.3    -122.8  -96.6   -12.7    -135.3   -93.3    1.290    -6.990   3.877    45
S4    125.6   -249.3  -94.9   122.9    -225.4   -88.3    -4.168   4.984    -0.272   64
C5    -95.7   -106.6  38.5    -98.7    -109.3   29.2     0.822    -3.791   -4.454   25
C6    -33.5   8.1     102.9   -44.1    7.2      107.8    -24.389  5.196    -14.288  92
C7    49.6    10.2    182.9   58.0     -10.2    200.7    27.627   -12.240  20.911   427
C8    112.4   108.0   266.2   107.0    100.8    268.3    -14.055  0.996    -15.220  18
N9    55.2    221.1   248.0   62.1     225.2    249.8    1.512    4.273    3.060    17
C10   -48.3   234.4   163.8   -35.9    240.8    160.5    2.403    9.579    0.955    44
C11   -106.6  137.7   102.0   -91.5    136.3    87.7     0.855    -6.346   -5.113   47
H12   13.3    -42.4   -444.6  15.8     -35.7    -446.8   1.910    1.452    2.171    5
H13   50.8    -182.2  -395.7  54.8     -194.5   -374.7   -0.472   -3.864   1.290    36
H14   150.3   -70.6   -307.1  145.2    -50.4    -324.3   -0.149   0.693    -0.973   16
H15   -199.5  -97.5   -2.3    -201.3   -88.1    -1.3     1.175    1.011    1.094    4
H16   -97.7   -202.0  102.2   -98.2    -199.4   90.3     0.965    2.242    -1.707   13
H17   104.7   -117.1  196.3   99.2     -108.3   219.4    -1.912   5.731    -0.245   28
H18   163.6   93.5    339.4   186.3    89.3     341.2    10.619   -2.948   12.714   138
H19   -63.8   346.4   140.0   -71.6    342.0    146.4    -0.833   -3.160   0.813    13
H20   -162.9  151.0   15.1    -170.6   155.8    16.5     -2.710   0.963    -1.115   12

Sum of the work: 1074 zJ. Energy above the relaxed shape: 1069 zJ